Bond lengths and angles of CC(C)(C)c1ccnc(Br)n1, computed (gas phase, atoms numbered as in the SMILES, hydrogens last)

bond: length (Å)
- C1-C2: 1.525
- C2-C3: 1.532
- C2-C4: 1.532
- C2-C5: 1.516
- C5:C6: 1.391
- C6:C7: 1.387
- C7:N8: 1.335
- N8:C9: 1.325
- C9-Br10: 1.890
- C9:N11: 1.319
- N11:C5: 1.343
- C1-H12: 1.089
- C1-H13: 1.090
- C1-H14: 1.091
- C3-H15: 1.090
- C3-H16: 1.091
- C3-H17: 1.088
- C4-H18: 1.090
- C4-H19: 1.091
- C4-H20: 1.088
- C6-H21: 1.078
- C7-H22: 1.082

angle: value (degrees)
- C1-C2-C3: 109.5
- C1-C2-C4: 109.5
- C1-C2-C5: 111.9
- C3-C2-C4: 109.4
- C3-C2-C5: 108.2
- C4-C2-C5: 108.3
- C2-C5-C6: 124.4
- C2-C5-N11: 115.6
- C6-C5-N11: 120.1
- C5-C6-C7: 117.4
- C6-C7-N8: 122.9
- C7-N8-C9: 114.2
- N8-C9-Br10: 115.6
- N8-C9-N11: 128.8